# Electron affinities of radicals (calculated, gas phase, 298.15 K, ±1.8 kJ/mol)

{"radical": "[CH2]S(=O)(=O)C=NO", "anion": "[CH2-]S(=O)(=O)C=NO", "electron_affinity_kj_per_mol": 289}
{"radical": "CS(=O)(=O)C=N[O]", "anion": "CS(=O)(=O)C=N[O-]", "electron_affinity_kj_per_mol": 255}